## Bonds broken and formed, calculated (gas phase, 298.15 K, bond dissociation enthalpies in kcal/mol, ±0.5 kcal/mol)

CCc1ncccc1C#N + CCl → C + CC(Cl)c1ncccc1C#N: ΔH -3.7 kcal/mol
  broken: H-C in CCc1ncccc1C#N 87.0, C-Cl in CCl 83.6
  formed: H-C in C 104.7, C-Cl in CC(Cl)c1ncccc1C#N 69.6